## Calculated conformers (gas phase, atoms numbered as in the SMILES, hydrogens last, ±0.4 kJ/mol)

### C=C(C)/C=C/C(=O)CCN

conformer	shape	ΔE (kJ/mol)
1	C1-C2-C4-C5 179°; C4-C5-C6-O7 178°; C5-C6-C8-C9 179°; C6-C8-C9-N10 -68°; C8-C9-N10-H22 -170°	0.00
2	C1-C2-C4-C5 -180°; C4-C5-C6-O7 1°; C5-C6-C8-C9 -178°; C6-C8-C9-N10 67°; C8-C9-N10-H22 171°	0.62
3	C1-C2-C4-C5 -180°; C4-C5-C6-O7 -179°; C5-C6-C8-C9 178°; C6-C8-C9-N10 -66°; C8-C9-N10-H22 -58°	3.25
4	C1-C2-C4-C5 -180°; C4-C5-C6-O7 1°; C5-C6-C8-C9 -177°; C6-C8-C9-N10 65°; C8-C9-N10-H22 58°	3.85

### C=C(C)/C=C\C(=O)CCN

conformer	shape	ΔE (kJ/mol)
1	C1-C2-C4-C5 174°; C4-C5-C6-O7 -45°; C5-C6-C8-C9 -175°; C6-C8-C9-N10 65°; C8-C9-N10-H22 -75°	0.00
2	C1-C2-C4-C5 173°; C4-C5-C6-O7 -41°; C5-C6-C8-C9 173°; C6-C8-C9-N10 -66°; C8-C9-N10-H22 -170°	0.65
3	C1-C2-C4-C5 67°; C4-C5-C6-O7 -170°; C5-C6-C8-C9 162°; C6-C8-C9-N10 -64°; C8-C9-N10-H22 75°	6.26
4	C1-C2-C4-C5 -95°; C4-C5-C6-O7 -18°; C5-C6-C8-C9 178°; C6-C8-C9-N10 -67°; C8-C9-N10-H22 73°	7.65

### C=C(C)/C=C/C(=O)CN

conformer	shape	ΔE (kJ/mol)
1	C1-C2-C4-C5 -180°; C4-C5-C6-O7 0°; C5-C6-C8-N9 -180°; C6-C8-N9-H19 58°	0.00
2	C1-C2-C4-C5 180°; C4-C5-C6-O7 180°; C5-C6-C8-N9 -180°; C6-C8-N9-H19 58°	0.34
3	C1-C2-C4-C5 -180°; C4-C5-C6-O7 -1°; C5-C6-C8-N9 170°; C6-C8-N9-H19 140°; hydrogen bond N9-H···O7 2.18 Å	2.61
4	C1-C2-C4-C5 -179°; C4-C5-C6-O7 2°; C5-C6-C8-N9 41°; C6-C8-N9-H19 -168°	7.77

### C=C(C)/C=C\C(=O)CN

conformer	shape	ΔE (kJ/mol)
1	C1-C2-C4-C5 172°; C4-C5-C6-O7 -39°; C5-C6-C8-N9 178°; C6-C8-N9-H19 59°	0.00
2	C1-C2-C4-C5 44°; C4-C5-C6-O7 -124°; C5-C6-C8-N9 -168°; C6-C8-N9-H19 70°	1.72
3	C1-C2-C4-C5 -40°; C4-C5-C6-O7 128°; C5-C6-C8-N9 158°; C6-C8-N9-H19 155°	4.33
4	C1-C2-C4-C5 176°; C4-C5-C6-O7 95°; C5-C6-C8-N9 167°; C6-C8-N9-H19 30°	5.90
5	C1-C2-C4-C5 -99°; C4-C5-C6-O7 -15°; C5-C6-C8-N9 -179°; C6-C8-N9-H19 57°	7.03